Calculated vibrations (gas phase, harmonic)

CP(C)C1(C(C)(C)CC#Cc2cccc([N+](=O)[O-])c2)CCCC1, C19H26NO2P:

Harmonic vibrations (cm^-1): 4, 18, 27, 46, 67, 86, 114, 115, 131, 150, 173, 174, 203, 210, 232, 246, 250, 256, 273, 288, 293, 304, 325, 338, 353, 364, 376, 381, 392, 400, 420, 433, 462, 468, 499, 545, 556, 561, 620, 674, 678, 689, 700, 716, 751, 753, 772, 823, 837, 841, 853, 866, 884, 892, 897, 904, 930, 932, 949, 950, 955, 964, 969, 985, 996, 1005, 1015, 1027, 1043, 1055, 1088, 1099, 1106, 1119, 1158, 1182, 1184, 1202, 1226, 1246, 1265, 1272, 1278, 1303, 1304, 1317, 1325, 1331, 1333, 1343, 1354, 1356, 1359, 1386, 1404, 1422, 1462, 1464, 1468, 1476, 1478, 1482, 1490, 1493, 1501, 1503, 1508, 1517, 1519, 1522, 1529, 1591, 1620, 1664, 2296, 3027, 3034, 3036, 3040, 3045, 3051, 3052, 3054, 3056, 3087, 3093, 3097, 3103, 3108, 3110, 3111, 3114, 3115, 3119, 3122, 3136, 3154, 3198, 3212, 3235, 3239
Zero-point energy: 1087 kJ/mol
Entropy at 298.15 K (vibrations below 60 cm^-1 counted as 60): 668.5 J/(mol K)
Rotational constants (GHz): 0.549, 0.082, 0.078

CC(C)[C@H]1C[C@H]1c1cccs1, C10H14S:

Harmonic vibrations (cm^-1): 32, 70, 76, 157, 196, 229, 236, 252, 328, 335, 406, 475, 478, 515, 566, 639, 679, 705, 760, 771, 839, 848, 868, 904, 912, 916, 932, 972, 993, 1008, 1053, 1070, 1079, 1100, 1131, 1158, 1195, 1196, 1222, 1252, 1260, 1319, 1352, 1354, 1401, 1408, 1418, 1438, 1482, 1493, 1497, 1499, 1510, 1518, 1577, 3025, 3026, 3034, 3097, 3102, 3111, 3116, 3133, 3135, 3160, 3204, 3222, 3227, 3254
Zero-point energy: 562 kJ/mol
Entropy at 298.15 K (vibrations below 60 cm^-1 counted as 60): 436.2 J/(mol K)
Rotational constants (GHz): 1.658, 0.649, 0.592

O=C(/C=C/[C@H](O)CF)c1ccccc1, C11H11FO2:

Harmonic vibrations (cm^-1): 24, 36, 63, 84, 120, 135, 184, 229, 251, 276, 324, 380, 408, 415, 429, 497, 520, 613, 624, 687, 696, 705, 783, 860, 864, 876, 908, 952, 977, 998, 1010, 1014, 1018, 1042, 1053, 1058, 1106, 1120, 1175, 1183, 1199, 1222, 1254, 1274, 1304, 1324, 1339, 1354, 1370, 1412, 1443, 1482, 1504, 1530, 1628, 1648, 1686, 1729, 2994, 3069, 3135, 3168, 3184, 3193, 3201, 3209, 3214, 3228, 3830
Zero-point energy: 519 kJ/mol
Entropy at 298.15 K (vibrations below 60 cm^-1 counted as 60): 480.3 J/(mol K)
Rotational constants (GHz): 1.967, 0.254, 0.231